## Conformers, computed (gas phase, atoms numbered as in the SMILES, hydrogens last, machine-learned potential, ±0.1 kcal/mol)

### OCc1n[nH]c(/C(=C/c2nnsn2)C[C@H](O)OC(F)(F)F)n1

| conformer | shape | ΔE (kcal/mol) |
| --- | --- | --- |
| 1 | H23-O1-C2-C3 -42°; O1-C2-C3-N4 -140°; N5-C6-C7-C8 159°; C7-C8-C9-N10 -168°; C6-C7-C14-C15 94°; hydrogen bond N5-H···O16 2.14 Å | 0.00 |
| 2 | H23-O1-C2-C3 16°; O1-C2-C3-N4 -9°; N5-C6-C7-C8 158°; C7-C8-C9-N10 -168°; C6-C7-C14-C15 94°; hydrogen bond O1-H···N4 2.15 Å; hydrogen bond N5-H···O16 2.13 Å | 0.30 |
| 3 | H23-O1-C2-C3 -25°; O1-C2-C3-N4 13°; N5-C6-C7-C8 29°; C7-C8-C9-N10 -178°; C6-C7-C14-C15 -82°; hydrogen bond O1-H···N4 2.22 Å; hydrogen bond O16-H···N22 1.86 Å | 0.63 |
| 4 | H23-O1-C2-C3 -12°; O1-C2-C3-N4 7°; N5-C6-C7-C8 -160°; C7-C8-C9-N10 -14°; C6-C7-C14-C15 -97°; hydrogen bond O1-H···N4 2.14 Å; hydrogen bond N5-H···O17 2.24 Å | 1.10 |
| 5 | H23-O1-C2-C3 -11°; O1-C2-C3-N4 5°; N5-C6-C7-C8 -162°; C7-C8-C9-N10 177°; C6-C7-C14-C15 -87°; hydrogen bond O1-H···N4 2.13 Å; hydrogen bond N5-H···O16 2.02 Å | 1.83 |

### CS[C@H](O)C(=O)OCN

| conformer | shape | ΔE (kcal/mol) |
| --- | --- | --- |
| 1 | C1-S2-C3-O4 -59°; S2-C3-O4-H14 -89°; S2-C3-C5-O6 104°; C3-C5-O7-C8 178°; C5-O7-C8-N9 73°; hydrogen bond O4-H···O6 2.15 Å | 0.00 |
| 2 | C1-S2-C3-O4 -60°; S2-C3-O4-H14 -92°; S2-C3-C5-O6 106°; C3-C5-O7-C8 177°; C5-O7-C8-N9 -177°; hydrogen bond O4-H···O6 2.13 Å | 1.25 |
| 3 | C1-S2-C3-O4 -156°; S2-C3-O4-H14 -102°; S2-C3-C5-O6 104°; C3-C5-O7-C8 176°; C5-O7-C8-N9 180°; hydrogen bond O4-H···O6 2.06 Å | 2.41 |
| 4 | C1-S2-C3-O4 -68°; S2-C3-O4-H14 -64°; S2-C3-C5-O6 -97°; C3-C5-O7-C8 -179°; C5-O7-C8-N9 -179° | 3.15 |
| 5 | C1-S2-C3-O4 57°; S2-C3-O4-H14 -92°; S2-C3-C5-O6 -84°; C3-C5-O7-C8 -179°; C5-O7-C8-N9 -177° | 4.17 |

### CC(C)CC(=S)OCC(C)(C)C

| conformer | shape | ΔE (kcal/mol) |
| --- | --- | --- |
| 1 | C1-C2-C4-C5 -178°; C2-C4-C5-S6 77°; C4-C5-O7-C8 176°; C5-O7-C8-C9 -176°; O7-C8-C9-C10 -60° | 0.00 |
| 2 | C1-C2-C4-C5 176°; C2-C4-C5-S6 -76°; C4-C5-O7-C8 -178°; C5-O7-C8-C9 179°; O7-C8-C9-C10 179° | 0.02 |
| 3 | C1-C2-C4-C5 61°; C2-C4-C5-S6 -123°; C4-C5-O7-C8 180°; C5-O7-C8-C9 175°; O7-C8-C9-C10 60° | 0.19 |
| 4 | C1-C2-C4-C5 58°; C2-C4-C5-S6 91°; C4-C5-O7-C8 178°; C5-O7-C8-C9 180°; O7-C8-C9-C10 61° | 1.14 |

### C=C[C@H](C)COC

| conformer | shape | ΔE (kcal/mol) |
| --- | --- | --- |
| 1 | C1-C2-C3-C4 -121°; C2-C3-C5-O6 -178°; C3-C5-O6-C7 -179° | 0.00 |
| 2 | C1-C2-C3-C4 -117°; C2-C3-C5-O6 63°; C3-C5-O6-C7 -178° | 0.26 |
| 3 | C1-C2-C3-C4 0°; C2-C3-C5-O6 -61°; C3-C5-O6-C7 177° | 0.26 |
| 4 | C1-C2-C3-C4 -118°; C2-C3-C5-O6 -64°; C3-C5-O6-C7 178° | 0.64 |
| 5 | C1-C2-C3-C4 118°; C2-C3-C5-O6 -174°; C3-C5-O6-C7 -180° | 0.67 |

### COc1ccc(-c2cc(CF)n[nH]2)cc1

| conformer | shape | ΔE (kcal/mol) |
| --- | --- | --- |
| 1 | C1-O2-C3-C4 1°; C5-C6-C7-C8 -149°; C8-C9-C10-F11 65° | 0.00 |
| 2 | C1-O2-C3-C4 -179°; C5-C6-C7-C8 150°; C8-C9-C10-F11 -62° | 0.00 |
| 3 | C1-O2-C3-C4 180°; C5-C6-C7-C8 -148°; C8-C9-C10-F11 73° | 0.04 |
| 4 | C1-O2-C3-C4 -1°; C5-C6-C7-C8 -151°; C8-C9-C10-F11 4° | 0.72 |

### CP(C)CCCOc1ccccc1

| conformer | shape | ΔE (kcal/mol) |
| --- | --- | --- |
| 1 | C1-P2-C4-C5 94°; P2-C4-C5-C6 -58°; C4-C5-C6-O7 -59°; C5-C6-O7-C8 175°; C6-O7-C8-C9 -177° | 0.00 |
| 2 | C1-P2-C4-C5 76°; P2-C4-C5-C6 176°; C4-C5-C6-O7 64°; C5-C6-O7-C8 -179°; C6-O7-C8-C9 -1° | 0.17 |
| 3 | C1-P2-C4-C5 -177°; P2-C4-C5-C6 179°; C4-C5-C6-O7 61°; C5-C6-O7-C8 -178°; C6-O7-C8-C9 -2° | 0.25 |
| 4 | C1-P2-C4-C5 76°; P2-C4-C5-C6 177°; C4-C5-C6-O7 180°; C5-C6-O7-C8 -180°; C6-O7-C8-C9 -1° | 0.54 |
| 5 | C1-P2-C4-C5 -50°; P2-C4-C5-C6 179°; C4-C5-C6-O7 63°; C5-C6-O7-C8 -178°; C6-O7-C8-C9 179° | 1.13 |